Heats of reaction (calculated, isolated molecules, 298.15 K, machine-learned potential, ±3 kJ/mol)

reaction: type | heat of reaction (kJ/mol)
CC(=O)Oc1ccncc1C(C)=O + ClCl -> CC(=O)Oc1cc(Cl)ncc1C(C)=O + Cl: chlorination of the aromatic ring | -126.6
CC(=O)Oc1ccncc1C(C)=O + O[N+](=O)[O-] -> CC(=O)Oc1cc([N+](=O)[O-])ncc1C(C)=O + O: nitration of the aromatic ring with nitric acid | -112.9
C=CCCC(Br)CCc1ccccc1 + O -> OCCCCC(Br)CCc1ccccc1: addition of water to the C=C bond | -32.2
C=CCCC(Br)CCc1ccccc1 + ClCl -> C=CCCC(Br)CCc1ccc(Cl)cc1 + Cl: chlorination of the aromatic ring | -122.4